# Calculated conformers of CC(=O)/C(=N/c1ccccc1)c1cccc2cc(F)c(NN)cc12 (gas phase, atoms numbered as in the SMILES, hydrogens last, ±0.1 kcal/mol)

conformer	shape	relative energy (kcal/mol)
1	C1-C2-C4-N5 1°; C4-N5-C6-C7 44°; C2-C4-C12-C13 57°; C18-C20-N21-N22 159°; C20-N21-N22-H38 84°	0.00
2	C1-C2-C4-N5 1°; C4-N5-C6-C7 -45°; C2-C4-C12-C13 -57°; C18-C20-N21-N22 166°; C20-N21-N22-H38 -41°	0.66
3	C1-C2-C4-N5 2°; C4-N5-C6-C7 -53°; C2-C4-C12-C13 110°; C18-C20-N21-N22 -159°; C20-N21-N22-H38 -83°	1.09
4	C1-C2-C4-N5 9°; C4-N5-C6-C7 -130°; C2-C4-C12-C13 -110°; C18-C20-N21-N22 164°; C20-N21-N22-H38 -91°	1.94